Computed reaction enthalpies from bond strengths (gas phase, 298.15 K, bond dissociation enthalpies in kJ/mol, from a machine-learned potential, ±2 kJ/mol)

Nc1nnn(B(O)O)n1 + chloromethane, CCl -> Cc1nnn(B(O)O)n1 + NCl: ΔH 123.5 kJ/mol
  broken: C-N in Nc1nnn(B(O)O)n1 483.8, C-Cl in chloromethane, CCl 349.7
  formed: C-C in Cc1nnn(B(O)O)n1 453.6, N-Cl in NCl 256.4